**Calculated enthalpies of isomers (isolated molecules, 298.15 K)**

**C7H9NO3 (±2 kJ/mol)**

isomer: enthalpy above the lowest of these (kJ/mol)
CC(=O)C[C@H](C#N)CC(=O)O: 0.0
C#CC/C(=N\CC(=O)O)OC: 216.2
CC#CCC(=O)O/N=C\CO: 361.7

**C10H14O2 (±0.9 kJ/mol)**

C#CC[C@H]1COC(=O)[C@@H]1C(C)C: 0.0
C#CC[C@H]1COC(=O)[C@H]1C(C)C: 3.5

**C4H7NO2S (±0.8 kJ/mol)**

CS(=O)(=O)/C=C/C=N: 0.0
CS(=O)(=O)/C=C\C=N: 7.8

**C8H11BO3 (±0.9 kJ/mol)**

CC(=O)[C@@H]1C=C[C@H](B(O)O)C=C1: 0.0
CC(=O)[C@@H]1C=C[C@@H](B(O)O)C=C1: 18.4

**C12H12N2O2 (±1.1 kJ/mol)**

N#CC/C=C/C(=O)OCc1ccc(N)cc1: 0.0
N#CC/C=C\C(=O)OCc1ccc(N)cc1: 5.0

**C7H12N2S (±1.9 kJ/mol)**

CC(C)(C)c1c[nH]c(S)n1: 0.0
N#C[C@](N)(S)CC1CCC1: 137.0